Bond lengths and angles (calculated, isolated molecules, atoms numbered as in the SMILES, hydrogens last):

CN(C)C(=O)/C=C\[C@@H](O)C#N

bond	length (Å)
C1-N2	1.450
N2-C3	1.452
N2-C4	1.346
C4=O5	1.233
C4-C6	1.497
C6=C7	1.334
C7-C8	1.517
C8-O9	1.401
C8-C10	1.487
C10#N11	1.157
C1-H12	1.092
C1-H13	1.085
C1-H14	1.089
C3-H15	1.091
C3-H16	1.088
C3-H17	1.084
C6-H18	1.082
C7-H19	1.081
C8-H20	1.088
O9-H21	0.974

angle	value (degrees)
C1-N2-C3	115.8
C1-N2-C4	122.8
C3-N2-C4	118.1
N2-C4-O5	122.5
N2-C4-C6	118.0
O5-C4-C6	119.5
C4-C6-C7	121.6
C6-C7-C8	123.2
C7-C8-O9	112.7
C7-C8-C10	109.3
O9-C8-C10	112.1
C8-C10-N11	177.0

NC(=O)c1ccc(Cc2ccccc2)cc1

bond	length (Å)
N1-C2	1.368
C2=O3	1.216
C2-C4	1.494
C4:C5	1.396
C5:C6	1.387
C6:C7	1.396
C7-C8	1.509
C8-C9	1.509
C9:C10	1.396
C10:C11	1.388
C11:C12	1.393
C12:C13	1.388
C13:C14	1.393
C7:C15	1.393
C15:C16	1.389
C16:C4	1.392
C14:C9	1.392
N1-H17	1.005
N1-H18	1.002
C5-H19	1.082
C6-H20	1.082
C8-H21	1.091
C8-H22	1.092
C10-H23	1.083
C11-H24	1.081
C12-H25	1.081
C13-H26	1.081
C14-H27	1.083
C15-H28	1.082
C16-H29	1.080

angle	value (degrees)
N1-C2-O3	121.9
N1-C2-C4	116.1
O3-C2-C4	122.0
C2-C4-C5	123.2
C2-C4-C16	117.6
C5-C4-C16	119.2
C4-C5-C6	120.3
C5-C6-C7	120.7
C6-C7-C8	120.3
C6-C7-C15	118.6
C8-C7-C15	121.1
C7-C8-C9	113.1
C8-C9-C10	120.3
C8-C9-C14	121.0

COC1=C[C@@H](c2ccncc2)C1

bond	length (Å)
C1-O2	1.422
O2-C3	1.336
C3=C4	1.344
C4-C5	1.521
C5-C6	1.500
C6:C7	1.394
C7:C8	1.387
C8:N9	1.337
N9:C10	1.334
C10:C11	1.391
C5-C12	1.576
C12-C3	1.497
C11:C6	1.391
C1-H13	1.084
C1-H14	1.091
C1-H15	1.091
C4-H16	1.079
C5-H17	1.091
C7-H18	1.082
C8-H19	1.082
C10-H20	1.083
C11-H21	1.082
C12-H22	1.089
C12-H23	1.089

angle	value (degrees)
C1-O2-C3	112.8
O2-C3-C4	136.5
O2-C3-C12	127.1
C4-C3-C12	96.5
C3-C4-C5	92.4
C4-C5-C6	117.6
C4-C5-C12	86.5
C6-C5-C12	115.1
C5-C6-C7	121.6
C5-C6-C11	121.4
C7-C6-C11	117.0
C6-C7-C8	119.3
C7-C8-N9	124.0
C8-N9-C10	116.4

NC[C@@H]1CC(=O)N(Cc2ccccc2)C1

bond	length (Å)
N1-C2	1.459
C2-C3	1.524
C3-C4	1.529
C4-C5	1.518
C5=O6	1.218
C5-N7	1.358
N7-C8	1.445
C8-C9	1.508
C9:C10	1.397
C10:C11	1.388
C11:C12	1.393
C12:C13	1.388
C13:C14	1.393
N7-C15	1.451
C15-C3	1.535
C14:C9	1.390
N1-H16	1.010
N1-H17	1.011
C2-H18	1.093
C2-H19	1.096
C3-H20	1.090
C4-H21	1.088
C4-H22	1.091
C8-H23	1.090
C8-H24	1.092
C10-H25	1.083
C11-H26	1.081
C12-H27	1.081
C13-H28	1.081
C14-H29	1.083
C15-H30	1.094
C15-H31	1.090

angle	value (degrees)
N1-C2-C3	110.5
C2-C3-C4	110.8
C2-C3-C15	110.2
C4-C3-C15	103.4
C3-C4-C5	104.0
C4-C5-O6	127.2
C4-C5-N7	107.1
O6-C5-N7	125.8
C5-N7-C8	122.7
C5-N7-C15	114.3
C8-N7-C15	122.8
N7-C8-C9	111.6
C8-C9-C10	119.2
C8-C9-C14	121.5

O/N=C(\Cc1ccccc1)Cc1cccs1

bond	length (Å)
O1-N2	1.408
N2=C3	1.278
C3-C4	1.503
C4-C5	1.510
C5:C6	1.393
C6:C7	1.393
C7:C8	1.389
C8:C9	1.392
C9:C10	1.389
C3-C11	1.505
C11-C12	1.499
C12:C13	1.367
C13:C14	1.424
C14:C15	1.364
C15:S16	1.713
C10:C5	1.396
S16:C12	1.722
O1-H17	0.959
C4-H18	1.087
C4-H19	1.091
C6-H20	1.083
C7-H21	1.081
C8-H22	1.081
C9-H23	1.081
C10-H24	1.083
C11-H25	1.089
C11-H26	1.093
C13-H27	1.080
C14-H28	1.079
C15-H29	1.077

angle	value (degrees)
O1-N2-C3	112.2
N2-C3-C4	126.0
N2-C3-C11	115.5
C4-C3-C11	118.4
C3-C4-C5	110.4
C4-C5-C6	121.2
C4-C5-C10	119.8
C6-C5-C10	119.0
C5-C6-C7	120.6
C6-C7-C8	120.1
C7-C8-C9	119.7
C8-C9-C10	120.2
C9-C10-C5	120.5
C3-C11-C12	112.6

O=C(F)CCC(=O)c1cccs1

bond	length (Å)
O1=C2	1.183
C2-F3	1.348
C2-C4	1.497
C4-C5	1.515
C5-C6	1.517
C6=O7	1.216
C6-C8	1.466
C8:C9	1.376
C9:C10	1.414
C10:C11	1.371
C11:S12	1.704
S12:C8	1.718
C4-H13	1.088
C4-H14	1.091
C5-H15	1.090
C5-H16	1.092
C9-H17	1.079
C10-H18	1.078
C11-H19	1.077

angle	value (degrees)
O1-C2-F3	120.6
O1-C2-C4	128.5
F3-C2-C4	110.9
C2-C4-C5	111.5
C4-C5-C6	111.2
C5-C6-O7	121.2
C5-C6-C8	117.4
O7-C6-C8	121.4
C6-C8-C9	129.1
C6-C8-S12	119.4
C9-C8-S12	111.5
C8-C9-C10	112.5
C9-C10-C11	111.9
C10-C11-S12	112.6